Computed conformers (gas phase, atoms numbered as in the SMILES, hydrogens last, ±0.4 kJ/mol)

CC(C)(C)[C@@H]1CC[C@@H](/C=C(\NN)N(N)c2cccnn2)CC1

| conformer | shape | energy above the lowest (kJ/mol) |
| --- | --- | --- |
| 1 | C1-C2-C5-C6 -63°; C7-C8-C9-C10 -89°; C9-C10-N11-N12 -139°; C10-N11-N12-H40 -93°; C9-C10-N13-N14 97°; C2 on C5 equatorial; C9 on C8 equatorial; hydrogen bond N14-H···N20 2.03 Å | 0.00 |
| 2 | C1-C2-C5-C6 -61°; C7-C8-C9-C10 -92°; C9-C10-N11-N12 -140°; C10-N11-N12-H40 -79°; C9-C10-N13-N14 -135°; C2 on C5 equatorial; C9 on C8 equatorial; hydrogen bond N14-H···N20 1.99 Å | 6.41 |
| 3 | C1-C2-C5-C6 -54°; C7-C8-C9-C10 -129°; C9-C10-N11-N12 121°; C10-N11-N12-H40 -29°; C9-C10-N13-N14 -44°; C2 on C5 equatorial; C9 on C8 equatorial | 6.48 |
| 4 | C1-C2-C5-C6 58°; C7-C8-C9-C10 -123°; C9-C10-N11-N12 -139°; C10-N11-N12-H40 154°; C9-C10-N13-N14 -133°; C2 on C5 equatorial; C9 on C8 equatorial; hydrogen bond N14-H···N20 2.02 Å | 7.49 |
| 5 | C1-C2-C5-C6 66°; C7-C8-C9-C10 -143°; C9-C10-N11-N12 126°; C10-N11-N12-H40 -24°; C9-C10-N13-N14 97°; C2 on C5 equatorial; C9 on C8 equatorial | 21.82 |

C#CCc1cccc([Si](C)(C)C)c1

| conformer | shape | energy above the lowest (kJ/mol) |
| --- | --- | --- |
| 1 | C2-C3-C4-C5 -7°; C7-C8-Si9-C10 -98° | 0.00 |
| 2 | C2-C3-C4-C5 62°; C7-C8-Si9-C10 -63° | 0.93 |
| 3 | C2-C3-C4-C5 -80°; C7-C8-Si9-C10 3° | 1.26 |
| 4 | C2-C3-C4-C5 -92°; C7-C8-Si9-C10 -1° | 1.33 |
| 5 | C2-C3-C4-C5 -88°; C7-C8-Si9-C10 -50° | 1.46 |

O=C(Nc1cncnc1)c1cccc2c1NCCC2

| conformer | shape | energy above the lowest (kJ/mol) |
| --- | --- | --- |
| 1 | O1-C2-N3-C4 2°; C2-N3-C4-C5 160°; O1-C2-C10-C11 155°; hydrogen bond N16-H···O1 1.90 Å | 0.00 |
| 2 | O1-C2-N3-C4 -1°; C2-N3-C4-C5 -155°; O1-C2-C10-C11 -158°; hydrogen bond N16-H···O1 1.88 Å | 0.83 |
| 3 | O1-C2-N3-C4 -2°; C2-N3-C4-C5 7°; O1-C2-C10-C11 30° | 12.29 |
| 4 | O1-C2-N3-C4 -154°; C2-N3-C4-C5 30°; O1-C2-C10-C11 -143°; hydrogen bond N16-H···O1 1.97 Å | 14.60 |

CS[C@H](Br)CCC(F)(F)F

| conformer | shape | energy above the lowest (kJ/mol) |
| --- | --- | --- |
| 1 | C1-S2-C3-Br4 -67°; S2-C3-C5-C6 57°; C3-C5-C6-C7 178°; C5-C6-C7-F8 -61° | 0.00 |
| 2 | C1-S2-C3-Br4 -64°; S2-C3-C5-C6 -173°; C3-C5-C6-C7 176°; C5-C6-C7-F8 60° | 0.89 |
| 3 | C1-S2-C3-Br4 -66°; S2-C3-C5-C6 -178°; C3-C5-C6-C7 70°; C5-C6-C7-F8 55° | 1.83 |
| 4 | C1-S2-C3-Br4 69°; S2-C3-C5-C6 -58°; C3-C5-C6-C7 -178°; C5-C6-C7-F8 -60° | 2.46 |
| 5 | C1-S2-C3-Br4 68°; S2-C3-C5-C6 -169°; C3-C5-C6-C7 180°; C5-C6-C7-F8 -59° | 3.18 |

18
CS[C@H](Br)CCC(F)(F)F conformer 1, 0.00 kJ/mol
C -3.300 0.479 0.458
S -1.562 0.933 0.483
C -0.881 -0.452 -0.413
Br -1.062 -2.158 0.574
C 0.578 -0.217 -0.767
C 1.464 0.051 0.441
C 2.903 0.220 0.044
F 3.394 -0.879 -0.545
F 3.675 0.479 1.104
F 3.068 1.231 -0.821
H -3.833 1.262 0.992
H -3.445 -0.471 0.966
H -3.670 0.426 -0.564
H -1.468 -0.630 -1.309
H 0.942 -1.091 -1.306
H 0.614 0.636 -1.447
H 1.166 0.959 0.962
H 1.416 -0.777 1.148

18
CS[C@H](Br)CCC(F)(F)F conformer 2, 0.89 kJ/mol
C -2.864 -1.775 1.148
S -2.260 -0.701 -0.160
C -0.629 -0.340 0.464
Br -0.687 0.672 2.160
C 0.148 0.442 -0.579
C 1.604 0.653 -0.194
C 2.377 1.340 -1.284
F 1.873 2.548 -1.568
F 3.657 1.515 -0.937
F 2.370 0.635 -2.425
H -2.930 -1.228 2.085
H -3.857 -2.100 0.847
H -2.221 -2.645 1.262
H -0.122 -1.262 0.740
H 0.095 -0.123 -1.512
H -0.342 1.401 -0.746
H 1.689 1.266 0.701
H 2.100 -0.299 -0.002

18
CS[C@H](Br)CCC(F)(F)F conformer 3, 1.83 kJ/mol
C -1.079 -1.400 -2.828
S 0.383 -1.470 -1.784
C 0.042 -0.104 -0.690
Br 0.046 1.628 -1.641
C 1.090 -0.089 0.413
C 0.926 0.988 1.478
C -0.243 0.774 2.399
F -0.207 -0.432 2.984
F -1.422 0.861 1.764
F -0.257 1.687 3.376
H -1.982 -1.518 -2.234
H -0.999 -2.227 -3.530
H -1.106 -0.461 -3.375
H -0.970 -0.176 -0.305
H 2.069 0.036 -0.052
H 1.081 -1.074 0.885
H 0.814 1.974 1.030
H 1.812 1.004 2.111

18
CS[C@H](Br)CCC(F)(F)F conformer 4, 2.46 kJ/mol
C 0.479 -0.104 -2.533
S 1.525 0.918 -1.486
C 1.628 -0.094 -0.017
Br 2.683 -1.731 -0.316
C 0.305 -0.505 0.609
C -0.544 0.704 0.977
C -1.834 0.302 1.636
F -2.580 -0.472 0.835
F -2.572 1.371 1.952
F -1.629 -0.386 2.766
H 0.905 -1.101 -2.626
H 0.473 0.375 -3.509
H -0.541 -0.159 -2.160
H 2.229 0.484 0.682
H 0.521 -1.095 1.499
H -0.237 -1.155 -0.077
H -0.796 1.292 0.096
H -0.017 1.358 1.672